A distorted molecule: calculated positions (Å) and forces (kJ/mol/Å, ±0.9); atoms in the order of the SMILES, hydrogens last

Nc1ccc(C[C@@H](N)Br)cc1:

Energy above the relaxed shape: 41.6 kJ/mol

atom x y z Fx Fy Fz
N1 0.324 -3.691 -0.362 216.8 37.7 149.8
C2 0.398 -2.306 -0.437 -52.5 59.4 69.9
C3 -0.631 -1.569 -1.031 -92.3 -298.7 -111.3
C4 -0.642 -0.224 -1.031 -70.9 215.9 -44.5
C5 0.333 0.522 -0.382 140.7 -0.8 110.0
C6 0.305 2.042 -0.326 25.9 -78.5 -76.8
C7 -0.505 2.635 0.778 -113.8 -290.3 101.5
N8 -1.817 2.059 0.837 7.5 8.7 87.4
Br9 0.505 2.296 2.569 -14.1 28.4 -41.6
C10 1.366 -0.186 0.284 -158.0 -131.5 -112.4
C11 1.374 -1.606 0.270 6.0 112.0 -19.8
H12 -0.158 -4.134 -1.077 -85.1 -76.6 -139.6
H13 1.264 -4.085 -0.217 -93.9 0.6 -16.4
H14 -1.431 -2.184 -1.556 92.6 104.3 63.1
H15 -1.433 0.331 -1.555 24.2 -36.0 23.5
H16 1.312 2.443 -0.294 14.7 0.5 3.6
H17 -0.147 2.371 -1.258 -11.1 27.7 -13.7
H18 -0.572 3.659 0.738 4.0 223.8 4.7
H19 -1.756 1.026 0.928 -15.5 106.8 2.6
H20 -2.388 2.466 1.614 83.0 -67.7 -100.7
H21 2.130 0.339 0.778 75.3 53.1 60.6
H22 2.126 -2.153 0.819 16.4 1.5 0.3